A relaxed molecule, computed positions (Å). Atoms in the order of the SMILES, hydrogens last

| atom | x (Å) | y (Å) | z (Å) |
| --- | --- | --- | --- |
| O1 | 1.832 | 0.440 | 1.501 |
| P2 | 0.616 | -0.325 | 1.278 |
| O3 | -0.357 | -0.478 | 2.505 |
| O4 | 0.815 | -1.816 | 0.813 |
| O5 | -0.363 | 0.244 | 0.173 |
| C6 | 0.173 | 0.744 | -1.006 |
| C7 | -0.560 | 0.769 | -2.115 |
| S8 | -2.193 | 0.185 | -2.305 |
| H9 | -0.352 | 0.304 | 3.062 |
| H10 | 1.675 | -2.155 | 1.078 |
| H11 | 1.178 | 1.132 | -0.935 |
| H12 | -0.126 | 1.199 | -3.005 |
| H13 | -2.336 | -0.243 | -1.047 |

Bonds of each atom but hydrogen, with their lengths:
O1: P2 1.454
P2: O1 1.454, O3 1.573, O4 1.574, O5 1.582
O3: P2 1.573, H9 0.960
O4: P2 1.574, H10 0.962
O5: P2 1.582, C6 1.388
C6: O5 1.388, C7 1.330, H11 1.080
C7: C6 1.330, S8 1.745, H12 1.080
S8: C7 1.745, H13 1.336

Double bonds: O1=P2, C6=C7

SMILES: O=P(O)(O)O/C=C\S